**Conformers, computed (isolated molecules, atoms numbered as in the SMILES, hydrogens last, from a machine-learned potential, ±0.4 kJ/mol)**

**CC(C)(C)CC(=O)/N=C\F**

conformer,shape,relative energy (kJ/mol)
1,C1-C2-C5-C6 62°; C2-C5-C6-O7 -2°; C5-C6-N8-C9 92°,0.00
2,C1-C2-C5-C6 -64°; C2-C5-C6-O7 78°; C5-C6-N8-C9 -101°,1.44
3,C1-C2-C5-C6 -177°; C2-C5-C6-O7 88°; C5-C6-N8-C9 119°,3.87

**CC(C)(C)CC(=O)/N=C/OC(F)(F)F**

conformer,shape,relative energy (kJ/mol)
1,C1-C2-C5-C6 -58°; C2-C5-C6-O7 -84°; C5-C6-N8-C9 140°; N8-C9-O10-C11 -2°; C9-O10-C11-F12 -59°,0.00
2,C1-C2-C5-C6 176°; C2-C5-C6-O7 80°; C5-C6-N8-C9 -141°; N8-C9-O10-C11 2°; C9-O10-C11-F12 179°,0.09
3,C1-C2-C5-C6 179°; C2-C5-C6-O7 6°; C5-C6-N8-C9 145°; N8-C9-O10-C11 -1°; C9-O10-C11-F12 63°,0.27
4,C1-C2-C5-C6 61°; C2-C5-C6-O7 0°; C5-C6-N8-C9 -180°; N8-C9-O10-C11 0°; C9-O10-C11-F12 180°,3.00
5,C1-C2-C5-C6 61°; C2-C5-C6-O7 0°; C5-C6-N8-C9 180°; N8-C9-O10-C11 180°; C9-O10-C11-F12 60°,6.08

**CC(C)(C)CC(=O)/N=C\[N+](=O)[O-]**

conformer,shape,relative energy (kJ/mol)
1,C1-C2-C5-C6 59°; C2-C5-C6-O7 12°; C5-C6-N8-C9 100°; N8-C9-N10-O11 168°,0.00
2,C1-C2-C5-C6 178°; C2-C5-C6-O7 77°; C5-C6-N8-C9 -98°; N8-C9-N10-O11 -168°,0.85
3,C1-C2-C5-C6 -175°; C2-C5-C6-O7 95°; C5-C6-N8-C9 126°; N8-C9-N10-O11 159°,12.04

**CC(C)(C)CC(=O)/N=C\c1ccc(N)cc1**

conformer,shape,relative energy (kJ/mol)
1,C1-C2-C5-C6 -64°; C2-C5-C6-O7 5°; C5-C6-N8-C9 87°; N8-C9-C10-C11 -163°; C12-C13-N14-H31 -159°,0.00
2,C1-C2-C5-C6 -63°; C2-C5-C6-O7 4°; C5-C6-N8-C9 86°; N8-C9-C10-C11 17°; C12-C13-N14-H31 -24°,0.34
3,C1-C2-C5-C6 -62°; C2-C5-C6-O7 -85°; C5-C6-N8-C9 86°; N8-C9-C10-C11 15°; C12-C13-N14-H31 158°,2.58
4,C1-C2-C5-C6 171°; C2-C5-C6-O7 -96°; C5-C6-N8-C9 85°; N8-C9-C10-C11 -165°; C12-C13-N14-H31 -24°,2.74

**CC(C)(C)CC(=O)/N=C/c1ccccc1**

conformer,shape,relative energy (kJ/mol)
1,C1-C2-C5-C6 66°; C2-C5-C6-O7 -80°; C5-C6-N8-C9 140°; N8-C9-C10-C11 0°,0.00
2,C1-C2-C5-C6 179°; C2-C5-C6-O7 -93°; C5-C6-N8-C9 -145°; N8-C9-C10-C11 177°,2.12
3,C1-C2-C5-C6 -180°; C2-C5-C6-O7 0°; C5-C6-N8-C9 180°; N8-C9-C10-C11 0°,3.46

**CC(C)(C)CC(=O)/N=C\c1ccccc1**

conformer,shape,relative energy (kJ/mol)
1,C1-C2-C5-C6 -63°; C2-C5-C6-O7 4°; C5-C6-N8-C9 86°; N8-C9-C10-C11 21°,0.00
2,C1-C2-C5-C6 179°; C2-C5-C6-O7 4°; C5-C6-N8-C9 87°; N8-C9-C10-C11 -161°,0.04
3,C1-C2-C5-C6 177°; C2-C5-C6-O7 6°; C5-C6-N8-C9 85°; N8-C9-C10-C11 23°,0.06
4,C1-C2-C5-C6 -180°; C2-C5-C6-O7 82°; C5-C6-N8-C9 -86°; N8-C9-C10-C11 -21°,2.56